Tautomeric equilibria, computed (isolated molecules, 298.15 K, ±2 kJ/mol)

{"tautomer_a": "C=C(O)OCN(C=O)CCCl", "tautomer_b": "CC(=O)OCN(C=O)CCCl", "delta_h_a_to_b_kj_per_mol": -114, "delta_g_a_to_b_kj_per_mol": -113, "b_at_equilibrium": ">99"}
{"tautomer_a": "C=CC=CC(=O)NC(=C)O", "tautomer_b": "C=CC=CC(=O)NC(C)=O", "delta_h_a_to_b_kj_per_mol": -70, "delta_g_a_to_b_kj_per_mol": -73, "b_at_equilibrium": ">99"}
{"tautomer_a": "C=CC=CC(O)=NC(C)=O", "tautomer_b": "C=CC=CC(=O)NC(C)=O", "delta_h_a_to_b_kj_per_mol": -29, "delta_g_a_to_b_kj_per_mol": -30, "b_at_equilibrium": ">99"}
{"tautomer_a": "C=CC=CC(O)=NC(=C)O", "tautomer_b": "C=CC=CC(=O)NC(C)=O", "delta_h_a_to_b_kj_per_mol": -121, "delta_g_a_to_b_kj_per_mol": -123, "b_at_equilibrium": ">99"}
{"tautomer_a": "C=CC=CC(=O)N=C(C)O", "tautomer_b": "C=CC=CC(=O)NC(C)=O", "delta_h_a_to_b_kj_per_mol": -30, "delta_g_a_to_b_kj_per_mol": -31, "b_at_equilibrium": ">99"}
{"tautomer_a": "CC(O)=C1COC(=O)C1", "tautomer_b": "CC(=O)C1COC(=O)C1", "delta_h_a_to_b_kj_per_mol": -39, "delta_g_a_to_b_kj_per_mol": -39, "b_at_equilibrium": ">99"}
{"tautomer_a": "CC(O)=C1C=C(O)OC1", "tautomer_b": "CC(=O)C1COC(=O)C1", "delta_h_a_to_b_kj_per_mol": -121, "delta_g_a_to_b_kj_per_mol": -118, "b_at_equilibrium": ">99"}
{"tautomer_a": "C=C(O)C1COC(=O)C1", "tautomer_b": "CC(=O)C1COC(=O)C1", "delta_h_a_to_b_kj_per_mol": -42, "delta_g_a_to_b_kj_per_mol": -45, "b_at_equilibrium": ">99"}
{"tautomer_a": "C=C(O)C1C=C(O)OC1", "tautomer_b": "CC(=O)C1COC(=O)C1", "delta_h_a_to_b_kj_per_mol": -139, "delta_g_a_to_b_kj_per_mol": -141, "b_at_equilibrium": ">99"}
{"tautomer_a": "COC1CCC(=C(N)O)CC1", "tautomer_b": "COC1CCC(C(N)=O)CC1", "delta_h_a_to_b_kj_per_mol": -102, "delta_g_a_to_b_kj_per_mol": -105, "b_at_equilibrium": ">99"}
{"tautomer_a": "COC1CCC(C(=N)O)CC1", "tautomer_b": "COC1CCC(C(N)=O)CC1", "delta_h_a_to_b_kj_per_mol": -49, "delta_g_a_to_b_kj_per_mol": -52, "b_at_equilibrium": ">99"}
{"tautomer_a": "C=CC1CCCC1NC(=C)O", "tautomer_b": "C=CC1CCCC1NC(C)=O", "delta_h_a_to_b_kj_per_mol": -102, "delta_g_a_to_b_kj_per_mol": -106, "b_at_equilibrium": ">99"}
{"tautomer_a": "C=CC1CCCC1N=C(C)O", "tautomer_b": "C=CC1CCCC1NC(C)=O", "delta_h_a_to_b_kj_per_mol": -51, "delta_g_a_to_b_kj_per_mol": -53, "b_at_equilibrium": ">99"}
{"tautomer_a": "C=C(O)OC=C(O)Nc1cccc(N)c1", "tautomer_b": "CC(=O)OCC(=O)Nc1cccc(N)c1", "delta_h_a_to_b_kj_per_mol": -211, "delta_g_a_to_b_kj_per_mol": -214, "b_at_equilibrium": ">99"}
{"tautomer_a": "C=C(O)OCC(=O)Nc1cccc(N)c1", "tautomer_b": "CC(=O)OCC(=O)Nc1cccc(N)c1", "delta_h_a_to_b_kj_per_mol": -107, "delta_g_a_to_b_kj_per_mol": -111, "b_at_equilibrium": ">99"}
{"tautomer_a": "C=C(O)OCC(O)=Nc1cccc(N)c1", "tautomer_b": "CC(=O)OCC(=O)Nc1cccc(N)c1", "delta_h_a_to_b_kj_per_mol": -166, "delta_g_a_to_b_kj_per_mol": -170, "b_at_equilibrium": ">99"}
{"tautomer_a": "CC(=O)OCC(O)=Nc1cccc(N)c1", "tautomer_b": "CC(=O)OCC(=O)Nc1cccc(N)c1", "delta_h_a_to_b_kj_per_mol": -52, "delta_g_a_to_b_kj_per_mol": -53, "b_at_equilibrium": ">99"}